Reaction energies (computed, gas phase, 298.15 K, ±3 kJ/mol)

reaction: reaction enthalpy (kJ/mol)
- C=CCOCC=CCC(C)=O + O = C=CCOCC=CCC(C)(O)O: -26